**Geometry of CC(C)[C@H]1CN[C@@H]2CC[C@@H]21, C9H17N (computed, gas phase, Å, at the energy minimum)**

27
CC(C)[C@H]1CN[C@@H]2CC[C@@H]21
H 1.877 2.588 -0.740
H 0.885 -0.044 1.986
N 1.864 0.163 0.129
H -2.415 -0.471 2.213
H 1.876 2.247 -2.475
H -2.204 -2.220 2.097
C 1.402 2.004 -1.526
H -0.759 -0.080 -1.816
C -1.702 -1.260 1.971
H -0.892 -1.215 2.701
C 1.359 0.495 -1.195
C -0.559 0.285 0.332
H -0.593 2.737 -0.813
H 1.805 -0.152 -1.948
H 0.880 1.577 1.313
C -0.205 0.561 -1.131
C 0.785 0.519 1.059
C -0.230 -2.259 0.214
H -1.296 1.016 0.677
H 0.190 -2.167 -0.788
H -2.025 -1.171 -0.132
C -0.145 2.055 -1.535
H 0.592 -2.315 0.930
H 2.018 -0.835 0.175
C -1.171 -1.106 0.550
H -0.573 2.259 -2.514
H -0.764 -3.208 0.266

Rotational constants (GHz): 2.540, 0.949, 0.886